Reaction enthalpies from bond strengths (calculated, gas phase, 298.15 K, bond dissociation enthalpies in kJ/mol, ±2 kJ/mol)

COOC1CCCO1 + O → CO + OOC1CCCO1; broken C-O in COOC1CCCO1 286.9, O-H in O 496.4; formed C-O in CO 384.1, O-H in OOC1CCCO1 368.9; ΔH 783.3 - 753.0 = 30.3 kJ/mol